Reaction enthalpies from bond strengths (calculated, gas phase, 298.15 K, bond dissociation enthalpies in kJ/mol, from a machine-learned potential, ±2 kJ/mol):

CCN1CCOC(N)C1 + Br (hydrogen bromide) -> NC1CN(CCBr)CCO1 + [H][H] (hydrogen): ΔH 58.7 kJ/mol
  broken: C-H in CCN1CCOC(N)C1 423.0, Br-H in Br (hydrogen bromide) 364.7
  formed: C-Br in NC1CN(CCBr)CCO1 293.6, H-H in [H][H] (hydrogen) 435.4

C=CC=CNCC=C + N (ammonia) -> C=CC=CN + C=CCN: ΔH 20.3 kJ/mol
  broken: C-N in C=CC=CNCC=C 424.2, N-H in N (ammonia) 448.6
  formed: C-N in C=CC=CN 432.3, N-H in C=CCN 420.2